Electron affinities of radicals (calculated, isolated molecules, 298.15 K, from a machine-learned potential, ±3 kJ/mol)

radical	anion	electron affinity (kJ/mol)
CC(C)c1cc2ccc(C([NH])=O)cc2o1	CC(C)c1cc2ccc(C([NH-])=O)cc2o1	290
[NH]C(=O)c1cccc(OCCc2ccccc2)c1	[NH-]C(=O)c1cccc(OCCc2ccccc2)c1	310
[C]#Cc1cscn1	[C-]#Cc1cscn1	316